# Enthalpies of isomers, computed (gas phase, 298.15 K)

## C6H8F2 (±0.8 kJ/mol)

isomer	enthalpy above the lowest of these (kJ/mol)
F/C=C(/CF)C1CC1	1.0
F/C=C(\CF)C1CC1	0.0

## C13H18N6S (±4 kJ/mol)

isomer	enthalpy above the lowest of these (kJ/mol)
C#C[C@@]1(/N=N/c2c[nH]c(N)c2C=C)CSC[C@@H](NN)C1	331.9
C(=N\c1nnc[nH]1)/C1(Sc2ccn[nH]2)CCCCCC1	0.0
CC(C)[C@@H]1CS[C@@H]2[C@H](/N=C/c3nn[nH]n3)CC[C@@]21C#N	40.3

## C6H12O3 (±1.7 kJ/mol)

isomer	enthalpy above the lowest of these (kJ/mol)
OC[C@@H]1CCC[C@@H](O)O1	0.0
CO[C@@H]1CCC[C@@H](O)O1	23.5
CCCOCC(=O)OC	28.3
CO[C@@H]1C[C@H](CO)CO1	61.0
OC[C@@H]1CO[C@H](CO)C1	50.6
COCCOC[C@@H]1CO1	231.1